**Calculated geometry and vibrations (gas phase, Å, at the energy minimum)**

CO/C=C/n1nnnc1[N+](=O)[O-], C4H5N5O3

Frequencies (harmonic, cm-1): 31, 44, 93, 109, 200, 238, 249, 260, 294, 377, 396, 443, 554, 593, 672, 720, 772, 781, 829, 875, 975, 978, 1013, 1096, 1145, 1183, 1217, 1250, 1283, 1295, 1326, 1352, 1382, 1475, 1495, 1506, 1515, 1526, 1616, 1706, 3032, 3105, 3179, 3226, 3300
Zero-point energy: 303.3 kJ/mol
Entropy at 298.15 K (vibrations below 60 cm^-1 counted as 60): 430.2 J/(mol K)
Rotational constants (GHz): 1.594, 0.634, 0.464

17
CO/C=C/n1nnnc1[N+](=O)[O-] C4H5N5O3
C 2.086 -1.544 -1.514
O 1.708 -0.284 -2.053
C 0.848 0.433 -1.326
C 0.325 0.071 -0.148
N -0.542 0.977 0.518
N -0.442 2.308 0.344
N -1.396 2.857 1.030
N -2.137 1.929 1.665
C -1.594 0.787 1.331
N -2.062 -0.499 1.796
O -1.276 -1.436 1.698
O -3.186 -0.545 2.247
H 2.780 -1.979 -2.224
H 2.574 -1.413 -0.548
H 1.214 -2.189 -1.403
H 0.609 1.381 -1.783
H 0.492 -0.853 0.369

CO/C=C\n1nnnc1[N+](=O)[O-], C4H5N5O3

Frequencies (harmonic, cm-1): 45, 66, 75, 131, 162, 172, 193, 223, 306, 350, 429, 507, 542, 631, 706, 716, 734, 768, 818, 850, 919, 995, 1018, 1100, 1147, 1162, 1186, 1214, 1245, 1287, 1296, 1388, 1417, 1489, 1501, 1514, 1515, 1539, 1618, 1736, 3039, 3118, 3177, 3180, 3272
Zero-point energy: 302.0 kJ/mol
Entropy at 298.15 K (vibrations below 60 cm^-1 counted as 60): 433.3 J/(mol K)
Rotational constants (GHz): 1.530, 0.902, 0.661

17
CO/C=C\n1nnnc1[N+](=O)[O-] C4H5N5O3
C -1.432 1.740 -1.162
O -1.083 0.532 -0.486
C -1.017 0.633 0.851
C -0.286 -0.210 1.580
N 0.506 -1.216 0.981
N 0.555 -2.459 1.508
N 1.311 -3.168 0.738
N 1.764 -2.440 -0.312
C 1.254 -1.253 -0.131
N 1.541 -0.109 -0.969
O 1.782 0.938 -0.385
O 1.531 -0.288 -2.170
H -0.618 2.460 -1.083
H -1.588 1.473 -2.200
H -2.348 2.157 -0.744
H -1.593 1.415 1.330
H -0.282 -0.205 2.655

COC(=O)c1cc(C)c(C(N)=O)c2c1CCCC2, C14H17NO3

Frequencies (harmonic, cm-1): 38, 44, 54, 86, 98, 106, 120, 145, 162, 166, 182, 194, 216, 246, 266, 297, 322, 333, 380, 411, 424, 446, 478, 499, 524, 549, 575, 608, 664, 673, 740, 763, 783, 796, 830, 846, 886, 918, 921, 927, 962, 994, 1038, 1061, 1065, 1072, 1096, 1101, 1110, 1166, 1185, 1188, 1198, 1215, 1227, 1258, 1288, 1308, 1309, 1327, 1365, 1375, 1382, 1386, 1401, 1421, 1437, 1469, 1477, 1481, 1492, 1496, 1498, 1498, 1506, 1508, 1512, 1610, 1621, 1645, 1754, 1773, 3014, 3020, 3033, 3041, 3047, 3064, 3077, 3086, 3089, 3102, 3108, 3132, 3146, 3176, 3208, 3598, 3743
Zero-point energy: 763.7 kJ/mol
Entropy at 298.15 K (vibrations below 60 cm^-1 counted as 60): 566.4 J/(mol K)
Rotational constants (GHz): 0.605, 0.318, 0.220

35
COC(=O)c1cc(C)c(C(N)=O)c2c1CCCC2 C14H17NO3
C 4.081 1.059 -2.628
O 3.027 1.152 -1.666
C 2.074 0.209 -1.798
O 2.132 -0.653 -2.641
C 0.975 0.387 -0.809
C 0.776 1.660 -0.276
C -0.263 1.921 0.605
C -0.505 3.306 1.133
C -1.090 0.855 0.960
C -2.233 1.130 1.898
N -1.985 0.821 3.198
O -3.284 1.616 1.527
C -0.910 -0.435 0.445
C 0.137 -0.686 -0.455
C 0.351 -2.074 -1.019
C -0.403 -3.157 -0.261
C -1.844 -2.734 -0.048
C -1.876 -1.522 0.868
H 4.607 0.114 -2.523
H 3.682 1.131 -3.636
H 4.742 1.892 -2.415
H 1.441 2.459 -0.568
H 0.302 3.974 0.841
H -1.444 3.703 0.748
H -0.577 3.310 2.221
H -1.129 0.377 3.469
H -2.719 0.947 3.872
H 1.416 -2.297 -1.043
H 0.035 -2.075 -2.064
H -0.343 -4.092 -0.818
H 0.067 -3.332 0.711
H -2.438 -3.539 0.385
H -2.295 -2.481 -1.012
H -1.628 -1.844 1.885
H -2.882 -1.102 0.916

CN(C)[C@H]1CCC[C@H](Cl)O1, C7H14ClNO

Frequencies (harmonic, cm-1): 70, 88, 140, 170, 216, 237, 250, 299, 335, 385, 404, 434, 490, 513, 571, 598, 711, 826, 862, 874, 913, 947, 984, 1034, 1072, 1081, 1099, 1120, 1129, 1166, 1179, 1199, 1221, 1261, 1288, 1294, 1338, 1354, 1380, 1382, 1384, 1404, 1441, 1448, 1476, 1481, 1490, 1492, 1506, 1508, 1512, 1528, 2997, 2999, 3037, 3043, 3051, 3055, 3085, 3094, 3098, 3111, 3114, 3126, 3131, 3142
Zero-point energy: 554.3 kJ/mol
Entropy at 298.15 K (vibrations below 60 cm^-1 counted as 60): 417.6 J/(mol K)
Rotational constants (GHz): 1.743, 0.847, 0.675

24
CN(C)[C@H]1CCC[C@H](Cl)O1 C7H14ClNO
C -1.219 0.722 -2.321
N -1.335 0.685 -0.871
C -2.385 -0.238 -0.466
C -0.076 0.481 -0.238
C -0.084 0.682 1.264
C 1.317 0.448 1.820
C 1.792 -0.944 1.428
C 1.649 -1.172 -0.064
Cl 2.950 -0.216 -0.941
O 0.401 -0.860 -0.550
H -0.969 -0.255 -2.749
H -0.444 1.432 -2.606
H -2.165 1.056 -2.744
H -3.317 0.079 -0.931
H -2.178 -1.270 -0.771
H -2.526 -0.211 0.610
H 0.634 1.179 -0.690
H -0.433 1.693 1.474
H -0.779 -0.020 1.728
H 2.005 1.195 1.422
H 1.319 0.550 2.905
H 1.166 -1.695 1.915
H 2.825 -1.121 1.724
H 1.854 -2.199 -0.348

CN(C)[C@H]1CCC[C@@H](Cl)O1, C7H14ClNO

Frequencies (harmonic, cm-1): 64, 116, 133, 146, 221, 237, 269, 289, 323, 350, 372, 442, 480, 498, 541, 607, 798, 841, 873, 890, 922, 966, 974, 1033, 1071, 1080, 1114, 1124, 1140, 1154, 1180, 1196, 1216, 1257, 1286, 1297, 1332, 1342, 1364, 1379, 1380, 1406, 1434, 1445, 1476, 1482, 1489, 1493, 1504, 1508, 1513, 1529, 2986, 2998, 3006, 3015, 3029, 3057, 3060, 3084, 3093, 3097, 3113, 3116, 3123, 3141
Zero-point energy: 553.2 kJ/mol
Entropy at 298.15 K (vibrations below 60 cm^-1 counted as 60): 419.3 J/(mol K)
Rotational constants (GHz): 1.620, 0.795, 0.609

24
CN(C)[C@H]1CCC[C@@H](Cl)O1 C7H14ClNO
C -1.606 1.645 -0.802
N -1.589 0.192 -0.693
C -2.706 -0.271 0.119
C -0.349 -0.355 -0.250
C 0.814 -0.130 -1.199
C 2.076 -0.765 -0.622
C 2.336 -0.246 0.789
C 1.087 -0.447 1.619
Cl 1.293 0.233 3.251
O -0.019 0.189 1.051
H -2.565 1.944 -1.220
H -1.476 2.138 0.167
H -0.827 1.987 -1.478
H -2.702 -1.359 0.153
H -3.636 0.054 -0.343
H -2.669 0.113 1.144
H -0.499 -1.435 -0.124
H 0.563 -0.560 -2.168
H 0.975 0.939 -1.331
H 2.933 -0.559 -1.262
H 1.956 -1.852 -0.593
H 3.173 -0.764 1.256
H 2.560 0.821 0.771
H 0.879 -1.512 1.764

CCC/C=C\C(=O)CO, C7H12O2

Frequencies (harmonic, cm-1): 35, 51, 96, 114, 182, 196, 246, 288, 345, 364, 422, 458, 506, 589, 734, 754, 759, 879, 895, 926, 1001, 1009, 1024, 1065, 1097, 1120, 1147, 1172, 1250, 1257, 1288, 1308, 1315, 1336, 1383, 1416, 1446, 1465, 1490, 1494, 1500, 1507, 1514, 1673, 1741, 3004, 3035, 3035, 3036, 3046, 3083, 3110, 3118, 3120, 3145, 3171, 3708
Zero-point energy: 475.3 kJ/mol
Entropy at 298.15 K (vibrations below 60 cm^-1 counted as 60): 421.0 J/(mol K)
Rotational constants (GHz): 3.346, 0.759, 0.649

21
CCC/C=C\C(=O)CO C7H12O2
C 2.352 1.674 -1.377
C 1.018 1.611 -0.651
C 0.051 0.639 -1.334
C -1.268 0.598 -0.634
C -1.618 -0.201 0.387
C -0.760 -1.231 0.992
O 0.434 -1.359 0.777
C -1.436 -2.186 1.952
O -0.531 -3.113 2.470
H 2.220 2.002 -2.409
H 2.825 0.692 -1.398
H 3.036 2.367 -0.890
H 1.166 1.281 0.378
H 0.567 2.605 -0.609
H -0.105 0.960 -2.366
H 0.505 -0.350 -1.347
H -2.014 1.311 -0.970
H -2.615 -0.118 0.803
H -2.251 -2.688 1.419
H -1.893 -1.595 2.754
H 0.315 -2.900 2.052